Conformers, computed (isolated molecules, atoms numbered as in the SMILES, hydrogens last, machine-learned potential, ±0.004 eV)

**CC(=O)CNC(=O)NCC(C)C**

conformer	shape	energy above the lowest (eV)
1	C1-C2-C4-N5 -176°; C2-C4-N5-C6 -150°; C4-N5-C6-O7 -12°; N5-C6-N8-C9 172°; C6-N8-C9-C10 85°	0.000
2	C1-C2-C4-N5 -174°; C2-C4-N5-C6 -157°; C4-N5-C6-O7 -11°; N5-C6-N8-C9 172°; C6-N8-C9-C10 107°	0.007
3	C1-C2-C4-N5 -180°; C2-C4-N5-C6 -148°; C4-N5-C6-O7 -12°; N5-C6-N8-C9 174°; C6-N8-C9-C10 105°	0.014
4	C1-C2-C4-N5 164°; C2-C4-N5-C6 -77°; C4-N5-C6-O7 -16°; N5-C6-N8-C9 176°; C6-N8-C9-C10 82°	0.021
5	C1-C2-C4-N5 173°; C2-C4-N5-C6 148°; C4-N5-C6-O7 11°; N5-C6-N8-C9 -170°; C6-N8-C9-C10 -151°	0.024

**Nc1nnc(S(=O)(=O)[C@@H]2CCCOC2)c(OC(F)(F)F)n1**

conformer	shape	energy above the lowest (eV)
1	H22-N1-C2-N3 7°; N4-C5-S6-O7 124°; C5-S6-C9-C10 -166°; C5-C15-O16-C17 -180°; C15-O16-C17-F18 -180°; S6 on C9 equatorial	0.000
2	H22-N1-C2-N3 -8°; N4-C5-S6-O7 107°; C5-S6-C9-C10 -73°; C5-C15-O16-C17 -178°; C15-O16-C17-F18 -62°; S6 on C9 equatorial	0.006
3	H22-N1-C2-N3 -177°; N4-C5-S6-O7 -6°; C5-S6-C9-C10 -66°; C5-C15-O16-C17 -180°; C15-O16-C17-F18 179°; S6 on C9 equatorial	0.063
4	H22-N1-C2-N3 1°; N4-C5-S6-O7 153°; C5-S6-C9-C10 65°; C5-C15-O16-C17 -177°; C15-O16-C17-F18 -62°; S6 on C9 equatorial	0.081

**CO[C@@H]1C[C@@H](C[C@H](O)/C=C/O[C@H]2CCCCC[C@@H]2N)S1**

conformer	shape	energy above the lowest (eV)
1	C1-O2-C3-C4 173°; C4-C5-C6-C7 -178°; C5-C6-C7-O8 -59°; C6-C7-O8-H31 -175°; C6-C7-C9-C10 -128°	0.000
2	C1-O2-C3-C4 173°; C4-C5-C6-C7 -67°; C5-C6-C7-O8 -64°; C6-C7-O8-H31 67°; C6-C7-C9-C10 123°	0.033
3	C1-O2-C3-C4 174°; C4-C5-C6-C7 58°; C5-C6-C7-O8 -71°; C6-C7-O8-H31 -172°; C6-C7-C9-C10 -126°	0.086
4	C1-O2-C3-C4 174°; C4-C5-C6-C7 169°; C5-C6-C7-O8 -178°; C6-C7-O8-H31 176°; C6-C7-C9-C10 99°	0.101
5	C1-O2-C3-C4 -82°; C4-C5-C6-C7 48°; C5-C6-C7-O8 -78°; C6-C7-O8-H31 -171°; C6-C7-C9-C10 -127°	0.107

**CO[C@@H]1C[C@@H](C[C@H](O)/C=C\O[C@@H]2CCCCC[C@@H]2N)S1**

conformer	shape	energy above the lowest (eV)
1	C1-O2-C3-C4 173°; C4-C5-C6-C7 -176°; C5-C6-C7-O8 69°; C6-C7-O8-H31 -174°; C6-C7-C9-C10 -100°	0.000
2	C1-O2-C3-C4 173°; C4-C5-C6-C7 -179°; C5-C6-C7-O8 58°; C6-C7-O8-H31 -167°; C6-C7-C9-C10 162°	0.122
3	C1-O2-C3-C4 173°; C4-C5-C6-C7 180°; C5-C6-C7-O8 -52°; C6-C7-O8-H31 -59°; C6-C7-C9-C10 -130°	0.128
4	C1-O2-C3-C4 174°; C4-C5-C6-C7 43°; C5-C6-C7-O8 -74°; C6-C7-O8-H31 -77°; C6-C7-C9-C10 124°; hydrogen bond O8-H···N19 1.97 Å	0.138
5	C1-O2-C3-C4 173°; C4-C5-C6-C7 -179°; C5-C6-C7-O8 58°; C6-C7-O8-H31 -174°; C6-C7-C9-C10 163°	0.164